Tautomers (calculated, isolated molecules, 298.15 K, ±1.7 to 4 kJ/mol)

tautomer A: tautomer B | ΔH (A to B) (kJ/mol) | ΔG (A to B) (kJ/mol)
- CC(=O)NCC(C)C(C)(C)C: C=C(O)NCC(C)C(C)(C)C | 103 | 107
- CC(=O)NCC(C)C(C)(C)C: CC(O)=NCC(C)C(C)(C)C | 56 | 58
- O=C(O)CC(CF)C(=O)O: OC(O)=CC(CF)=C(O)O | 171 | 172
- O=C(O)CC(CF)C(=O)O: O=C(O)CC(CF)=C(O)O | 83 | 84
- O=C(O)CC(CF)C(=O)O: O=C(O)C(C=C(O)O)CF | 89 | 92
- COC(=O)C1CC([N+](=O)[O-])CO1: COC(=O)C1CC(=[N+]([O-])O)CO1 | 49 | 46
- COC(=O)C1CC([N+](=O)[O-])CO1: COC(O)=C1CC(=[N+]([O-])O)CO1 | 157 | 151
- COC(=O)C1CC([N+](=O)[O-])CO1: COC(O)=C1CC([N+](=O)[O-])CO1 | 108 | 104
- CN(C)C(O)C(=O)OCC(N)=O: CN(C)C(=O)C(O)OCC(=N)O | 44 | 40
- CN(C)C(O)C(=O)OCC(N)=O: CN(C)C(O)=C(O)OCC(N)=O | 114 | 109
- CN(C)C(O)C(=O)OCC(N)=O: CN(C)C(=O)C(O)OCC(N)=O | -6 | -13
- CN(C)C(O)C(=O)OCC(N)=O: CN(C)C(=O)C(O)OC=C(N)O | 96 | 94
- OCc1cc(S)cc(CO)c1: OCC1=CC(=S)CC(CO)=C1 | 93 | 94
- NC(=O)c1cnccc1F: N=C(O)c1cnccc1F | 53 | 54
- C[Si](C)(C)C(=NO)c1cncc(CC(=O)C2CCNC2)n1: C[Si](C)(C)C(=NO)C1=CN=CC(=CC(=O)C2CCNC2)N1 | 19 | 22
- C[Si](C)(C)C(=NO)c1cncc(CC(=O)C2CCNC2)n1: C[Si](C)(C)C(=NO)C1=CNC=C(CC(=O)C2=CCNC2)N1 | 129 | 127
- C[Si](C)(C)C(=NO)c1cncc(CC(=O)C2CCNC2)n1: C[Si](C)(C)C(N=O)C1=CN=CC(=CC(=O)C2CCNC2)N1 | 75 | 76
- CC(=O)C1CCCCS1: C=C(O)C1CCCCS1 | 47 | 52
- CC(=O)C1CCCCS1: CC(O)=C1CCCCS1 | 26 | 28
- O=C1CC([N+](=O)[O-])CO1: O=[N+]([O-])C1C=C(O)OC1 | 81 | 80
- O=C1CC([N+](=O)[O-])CO1: O=C1CC(=[N+]([O-])O)CO1 | 45 | 43
- O=C1CC([N+](=O)[O-])CO1: [O-][N+](O)=C1C=C(O)OC1 | 111 | 109
- NC(=O)c1ncc(Br)cn1: N=C(O)c1ncc(Br)cn1 | 47 | 50
- NC1CC(=O)N(Cc2ccccc2)C1: NC1C=C(O)N(Cc2ccccc2)C1 | 115 | 115